## Computed electron affinities of radicals (isolated molecules, 298.15 K, machine-learned potential, ±0.5 kcal/mol)

radical	anion	electron affinity (kcal/mol)
CP(C)C(CO)OP([O])(=O)O	CP(C)C(CO)OP(=O)([O-])O	113.0